A distorted molecule, computed forces (kJ/mol/Å, ±0.9) and positions (Å). Atoms in the order of the SMILES, hydrogens last

**CS(=O)(=O)CC(=O)C[N+](=O)[O-]**

Energy above the relaxed shape: 47.4 kJ/mol

atom Fx Fy Fz x y z
C1 -8.8 -9.4 18.0 -2.426 -0.159 1.083
S2 85.7 -139.1 495.4 -0.778 0.284 1.518
O3 -92.8 134.5 -538.9 -0.526 -0.112 3.018
O4 4.3 15.8 7.1 -0.534 1.627 1.071
C5 3.9 -12.9 18.0 0.240 -0.775 0.498
C6 -6.8 4.6 -7.2 0.141 -0.330 -0.944
O7 3.0 0.2 3.9 -0.750 -0.718 -1.660
C8 2.5 1.5 2.7 1.132 0.706 -1.434
N9 7.2 4.1 -1.6 2.520 0.154 -1.437
O10 -1.8 0.5 0.2 2.646 -1.043 -1.215
O11 -6.1 -4.2 1.5 3.421 0.932 -1.681
H12 7.2 2.4 -1.4 -2.564 -0.046 0.012
H13 0.6 1.1 1.1 -2.607 -1.182 1.400
H14 0.9 0.5 1.0 -3.066 0.528 1.632
H15 0.8 -0.6 0.9 1.240 -0.671 0.913
H16 0.7 1.8 1.4 -0.103 -1.801 0.606
H17 -0.8 -0.1 -1.1 0.907 0.989 -2.457
H18 0.3 -0.5 -0.9 1.134 1.582 -0.787